Reaction enthalpies from bond strengths (computed, gas phase, 298.15 K, bond dissociation enthalpies in kJ/mol, machine-learned potential, ±1.8 kJ/mol):

COC(C)=N + water (O) -> methanol (CO) + CC(=N)O: ΔH 18 kJ/mol
  broken: C-O in COC(C)=N 328, O-H in water (O) 496
  formed: C-O in methanol (CO) 384, O-H in CC(=N)O 422